Relaxed molecules, calculated positions (Å). Atoms in no particular order

C1: at (-0.711, -1.357, -2.026)
H2: at (-0.545, -3.849, -3.015)
C3: at (0.039, 0.661, -0.945)
H4: at (0.387, 3.514, 0.593)
H5: at (1.485, -0.089, 2.050)
C6: at (-1.469, -3.287, -3.161)
C7: at (0.702, 1.825, 1.893)
C8: at (0.109, -1.424, 0.231)
H9: at (-1.881, -3.518, -4.138)
C10: at (-0.174, 2.874, 1.276)
O11: at (-1.224, -1.893, -3.162)
C12: at (0.880, 0.569, 1.440)
C13: at (-0.469, 0.018, -2.057)
H14: at (2.543, 1.703, 4.486)
H15: at (-0.581, -3.150, -0.828)
H16: at (-0.677, 0.558, -2.969)
H17: at (0.346, -1.995, 1.118)
O18: at (2.167, 1.291, 3.699)
H19: at (-0.993, 2.420, 0.724)
O20: at (1.283, 3.341, 3.631)
H21: at (0.245, 1.719, -1.004)
C22: at (1.389, 2.244, 3.137)
C23: at (-0.417, -2.084, -0.876)
C24: at (0.325, -0.045, 0.233)
H25: at (-0.574, 3.518, 2.055)
H26: at (-2.187, -3.561, -2.388)

SMILES: COc1ccc(/C=C(\C)C(=O)O)cc1

---

H1: at (-1.815, 0.772, -0.439)
C2: at (-0.689, 0.533, 1.936)
C3: at (1.441, 0.499, 0.645)
H4: at (0.483, -2.804, 0.024)
C5: at (-1.902, -2.071, -2.230)
H6: at (3.161, 0.424, -0.648)
H7: at (-0.186, 3.533, 0.726)
H8: at (0.567, -1.151, 1.687)
C9: at (-0.628, 1.866, 1.979)
H10: at (1.886, 2.389, -0.304)
C11: at (-2.226, -0.784, -1.846)
C12: at (0.335, 2.682, 1.169)
C13: at (-1.551, -0.224, -0.766)
C14: at (0.206, -0.319, 1.077)
C15: at (-0.939, -2.813, -1.574)
H16: at (-1.300, 2.402, 2.638)
C17: at (2.338, -0.216, -0.344)
H18: at (1.091, 3.107, 1.837)
H19: at (0.337, 1.701, -0.757)
C20: at (1.017, 1.854, 0.084)
F21: at (-2.551, -2.621, -3.271)
H22: at (2.028, 0.681, 1.551)
C23: at (-0.560, -0.932, -0.083)
H24: at (-0.722, -3.821, -1.899)
H25: at (-1.428, 0.013, 2.533)
C26: at (-0.275, -2.235, -0.497)
H27: at (1.791, -0.547, -1.224)
Cl28: at (3.090, -1.677, 0.373)
H29: at (-2.995, -0.242, -2.376)

SMILES: Fc1ccc([C@@H]2C=CCC[C@@H]2CCl)cc1